Conformers (computed, isolated molecules, atoms numbered as in the SMILES, hydrogens last, ±0.1 kcal/mol)

O=[N+]([O-])[C@@H](Cl)CCc1ccc(F)cc1:

conformer: shape, energy above the lowest (kcal/mol)
1: O1-N2-C4-Cl5 120°; N2-C4-C6-C7 62°; C4-C6-C7-C8 64°; C6-C7-C8-C9 74°, 0.00
2: O1-N2-C4-Cl5 146°; N2-C4-C6-C7 175°; C4-C6-C7-C8 -59°; C6-C7-C8-C9 -77°, 0.39
3: O1-N2-C4-Cl5 117°; N2-C4-C6-C7 59°; C4-C6-C7-C8 -180°; C6-C7-C8-C9 86°, 0.99
4: O1-N2-C4-Cl5 -21°; N2-C4-C6-C7 -59°; C4-C6-C7-C8 -178°; C6-C7-C8-C9 82°, 1.22
5: O1-N2-C4-Cl5 106°; N2-C4-C6-C7 70°; C4-C6-C7-C8 -71°; C6-C7-C8-C9 -72°, 2.04

O=[N+]([O-])CC[C@@H](Cl)C1CCC1:

1: O1-N2-C4-C5 24°; N2-C4-C5-C6 65°; C4-C5-C6-Cl7 63°; C5-C6-C8-C9 173°, 0.00
2: O1-N2-C4-C5 134°; N2-C4-C5-C6 -80°; C4-C5-C6-Cl7 -64°; C5-C6-C8-C9 66°, 0.79
3: O1-N2-C4-C5 88°; N2-C4-C5-C6 173°; C4-C5-C6-Cl7 60°; C5-C6-C8-C9 172°, 1.08
4: O1-N2-C4-C5 -88°; N2-C4-C5-C6 -177°; C4-C5-C6-Cl7 -63°; C5-C6-C8-C9 167°, 1.68
5: O1-N2-C4-C5 -87°; N2-C4-C5-C6 173°; C4-C5-C6-Cl7 60°; C5-C6-C8-C9 -174°, 1.70

O=[N+]([O-])CC[C@@H](Cl)Cc1ccccc1:

1: O1-N2-C4-C5 -118°; N2-C4-C5-C6 63°; C4-C5-C6-Cl7 64°; C5-C6-C8-C9 65°; C6-C8-C9-C10 -105°, 0.00
2: O1-N2-C4-C5 17°; N2-C4-C5-C6 67°; C4-C5-C6-Cl7 62°; C5-C6-C8-C9 175°; C6-C8-C9-C10 -72°, 0.14
3: O1-N2-C4-C5 -159°; N2-C4-C5-C6 65°; C4-C5-C6-Cl7 61°; C5-C6-C8-C9 -54°; C6-C8-C9-C10 93°, 0.14
4: O1-N2-C4-C5 80°; N2-C4-C5-C6 176°; C4-C5-C6-Cl7 61°; C5-C6-C8-C9 65°; C6-C8-C9-C10 74°, 0.52
5: O1-N2-C4-C5 96°; N2-C4-C5-C6 -176°; C4-C5-C6-Cl7 -61°; C5-C6-C8-C9 60°; C6-C8-C9-C10 -103°, 0.94

O=[N+]([O-])CC[C@@H](Cl)Oc1ccccc1:

1: O1-N2-C4-C5 -69°; N2-C4-C5-C6 -64°; C4-C5-C6-Cl7 177°; C5-C6-O8-C9 164°; C6-O8-C9-C10 110°, 0.00
2: O1-N2-C4-C5 91°; N2-C4-C5-C6 -68°; C4-C5-C6-Cl7 178°; C5-C6-O8-C9 165°; C6-O8-C9-C10 114°, 0.00
3: O1-N2-C4-C5 91°; N2-C4-C5-C6 -67°; C4-C5-C6-Cl7 178°; C5-C6-O8-C9 162°; C6-O8-C9-C10 10°, 0.12
4: O1-N2-C4-C5 -125°; N2-C4-C5-C6 72°; C4-C5-C6-Cl7 175°; C5-C6-O8-C9 157°; C6-O8-C9-C10 17°, 0.37
5: O1-N2-C4-C5 80°; N2-C4-C5-C6 68°; C4-C5-C6-Cl7 64°; C5-C6-O8-C9 163°; C6-O8-C9-C10 7°, 0.42

O=[N+]([O-])CC[C@@H](Cl)c1ccc([N+](=O)[O-])cc1:

1: O1-N2-C4-C5 14°; N2-C4-C5-C6 66°; C4-C5-C6-Cl7 61°; C5-C6-C8-C9 103°; C10-C11-N12-O13 -180°, 0.00
2: O1-N2-C4-C5 101°; N2-C4-C5-C6 -66°; C4-C5-C6-Cl7 176°; C5-C6-C8-C9 111°; C10-C11-N12-O13 2°, 0.27
3: O1-N2-C4-C5 51°; N2-C4-C5-C6 78°; C4-C5-C6-Cl7 174°; C5-C6-C8-C9 -61°; C10-C11-N12-O13 -179°, 1.47
4: O1-N2-C4-C5 -90°; N2-C4-C5-C6 177°; C4-C5-C6-Cl7 61°; C5-C6-C8-C9 116°; C10-C11-N12-O13 -179°, 1.62

O=[N+]([O-])CC[C@@H](Cl)c1ccco1:

1: O1-N2-C4-C5 99°; N2-C4-C5-C6 -67°; C4-C5-C6-Cl7 176°; C5-C6-C8-C9 128°, 0.00
2: O1-N2-C4-C5 -96°; N2-C4-C5-C6 68°; C4-C5-C6-Cl7 65°; C5-C6-C8-C9 133°, 0.15
3: O1-N2-C4-C5 91°; N2-C4-C5-C6 176°; C4-C5-C6-Cl7 60°; C5-C6-C8-C9 134°, 1.09
4: O1-N2-C4-C5 -97°; N2-C4-C5-C6 68°; C4-C5-C6-Cl7 65°; C5-C6-C8-C9 -117°, 1.13
5: O1-N2-C4-C5 -86°; N2-C4-C5-C6 -179°; C4-C5-C6-Cl7 -65°; C5-C6-C8-C9 -120°, 1.15